Reaction energies (computed, isolated molecules, 298.15 K, machine-learned potential, ±3 kJ/mol):

| reaction | type | reaction enthalpy (kJ/mol) |
| --- | --- | --- |
| COC(=O)c1cc(Cl)c(P(C)(C)=O)o1 + Cl -> COC(=O)c1ccc(P(C)(C)=O)o1 + ClCl | reverse of the chlorination of the aromatic ring | 96.6 |